Computed vibrations (isolated molecules, harmonic)

C#CCc1cccc(/C=C\CC(C)=O)c1, C14H14O:

Vibrational wavenumbers, cm⁻¹: 7, 30, 36, 57, 96, 111, 121, 144, 199, 224, 264, 313, 340, 388, 416, 430, 465, 470, 519, 530, 599, 626, 640, 656, 667, 710, 740, 762, 808, 820, 888, 900, 904, 940, 970, 979, 996, 1000, 1001, 1017, 1047, 1078, 1115, 1177, 1187, 1194, 1239, 1244, 1259, 1273, 1301, 1313, 1349, 1357, 1395, 1440, 1468, 1471, 1474, 1477, 1489, 1525, 1632, 1654, 1689, 1768, 2178, 3036, 3042, 3044, 3077, 3115, 3126, 3144, 3164, 3166, 3175, 3191, 3193, 3205, 3463
Zero-point energy: 6.430 eV
Entropy at 298.15 K (vibrations below 60 cm^-1 counted as 60): 516.7 J/(mol K)
Rotational constants (GHz): 0.914, 0.358, 0.265

C#CCc1cccc(/C=C/Cc2ccccc2)c1, C18H16:

Vibrational wavenumbers, cm⁻¹: 4, 15, 16, 35, 69, 91, 140, 162, 198, 231, 266, 283, 305, 314, 387, 411, 424, 440, 448, 495, 534, 593, 617, 626, 637, 642, 657, 700, 711, 752, 774, 782, 812, 856, 860, 891, 915, 925, 928, 961, 964, 980, 988, 988, 996, 1005, 1016, 1018, 1050, 1096, 1101, 1113, 1172, 1186, 1191, 1198, 1199, 1224, 1238, 1250, 1291, 1311, 1328, 1337, 1341, 1353, 1366, 1373, 1465, 1476, 1479, 1489, 1529, 1532, 1632, 1634, 1652, 1653, 1705, 2179, 3028, 3036, 3072, 3078, 3134, 3152, 3170, 3172, 3174, 3177, 3185, 3188, 3194, 3202, 3206, 3463
Zero-point energy: 7.603 eV
Entropy at 298.15 K (vibrations below 60 cm^-1 counted as 60): 541.4 J/(mol K)
Rotational constants (GHz): 0.986, 0.146, 0.138

C#CCc1cccc(/C=C\P(C)C)c1, C13H15P:

Vibrational wavenumbers, cm⁻¹: 9, 26, 56, 73, 114, 155, 166, 188, 208, 212, 236, 247, 273, 314, 333, 410, 426, 455, 488, 542, 626, 633, 641, 656, 682, 695, 707, 729, 734, 772, 816, 834, 893, 902, 915, 927, 936, 967, 970, 984, 998, 999, 1017, 1114, 1167, 1190, 1219, 1238, 1254, 1310, 1314, 1328, 1345, 1352, 1400, 1465, 1469, 1472, 1476, 1477, 1483, 1519, 1621, 1647, 1654, 2178, 3029, 3033, 3036, 3078, 3118, 3120, 3120, 3129, 3136, 3144, 3159, 3175, 3190, 3204, 3465
Zero-point energy: 6.434 eV
Entropy at 298.15 K (vibrations below 60 cm^-1 counted as 60): 516.3 J/(mol K)
Rotational constants (GHz): 1.001, 0.340, 0.275